# Reaction enthalpies from bond strengths, computed (gas phase, 298.15 K, bond dissociation enthalpies in kcal/mol, ±0.5 kcal/mol)

C#CCC(O)(C#N)CO + hydrogen ([H][H]) → C#CCC(O)CO + hydrogen cyanide (C#N)
Broken: C-C in C#CCC(O)(C#N)CO 113.0, H-H in hydrogen ([H][H]) 104.1
Formed: C-H in C#CCC(O)CO 95.3, C-H in hydrogen cyanide (C#N) 126.3
ΔH = 217.1 - 221.6 = -4.5 kcal/mol

CCOc1ccc(SCc2ccccc2C)c2c1CCC2(N)SC + chlorine (ClCl) → CSC1(N)CCc2c(OCCCl)ccc(SCc3ccccc3C)c21 + hydrogen chloride (Cl)
Broken: C-H in CCOc1ccc(SCc2ccccc2C)c2c1CCC2(N)SC 101.8, Cl-Cl in chlorine (ClCl) 57.8
Formed: C-Cl in CSC1(N)CCc2c(OCCCl)ccc(SCc3ccccc3C)c21 85.6, H-Cl in hydrogen chloride (Cl) 103.0
ΔH = 159.6 - 188.6 = -29.0 kcal/mol

CN(C)C1C=N1 + hydrogen chloride (Cl) → CN(CCl)C1C=N1 + hydrogen ([H][H])
Broken: C-H in CN(C)C1C=N1 92.6, Cl-H in hydrogen chloride (Cl) 103.0
Formed: C-Cl in CN(CCl)C1C=N1 80.5, H-H in hydrogen ([H][H]) 104.1
ΔH = 195.6 - 184.6 = 11.0 kcal/mol

COc1cscn1 + hydrogen sulfide (S) → Sc1cscn1 + methanol (CO)
Broken: C-O in COc1cscn1 104.8, S-H in hydrogen sulfide (S) 90.9
Formed: C-S in Sc1cscn1 89.5, O-H in methanol (CO) 104.7
ΔH = 195.7 - 194.2 = 1.5 kcal/mol

COOC(C)CCO + methane (C) → COC(C)CCO + methanol (CO)
Broken: O-O in COOC(C)CCO 39.0, C-H in methane (C) 104.7
Formed: O-C in COC(C)CCO 84.2, O-H in methanol (CO) 104.7
ΔH = 143.7 - 188.9 = -45.2 kcal/mol

CS(=O)(=O)C1NC(=O)C1C#N + hydrogen chloride (Cl) → CS(=O)(=O)C1NC(=O)C1Cl + hydrogen cyanide (C#N)
Broken: C-C in CS(=O)(=O)C1NC(=O)C1C#N 115.2, Cl-H in hydrogen chloride (Cl) 103.0
Formed: C-Cl in CS(=O)(=O)C1NC(=O)C1Cl 80.3, C-H in hydrogen cyanide (C#N) 126.3
ΔH = 218.2 - 206.6 = 11.6 kcal/mol

CSCOC(=O)NCC(F)(F)F + chloromethane (CCl) → CNC(=O)OCSC + FC(F)(F)CCl
Broken: N-C in CSCOC(=O)NCC(F)(F)F 97.5, C-Cl in chloromethane (CCl) 83.6
Formed: N-C in CNC(=O)OCSC 94.4, C-Cl in FC(F)(F)CCl 82.6
ΔH = 181.1 - 177.0 = 4.1 kcal/mol